Enthalpies of homolysis, calculated (gas phase, 298.15 K, some bonds left out, from a machine-learned potential, ±2 kJ/mol):

**COCOc1cccc(SC)c1**

bond: radicals formed | enthalpy of homolysis (kJ/mol)
- C-O: methyl radical, [CH3] + CSc1cccc(OC[O])c1 | 352
- C-O: methoxy radical, C[O] + [CH2]Oc1cccc(SC)c1 | 374
- C-O: [CH2]OC + CSc1cccc([O])c1 | 287
- C-O: COC[O] + CSc1c[c]ccc1 | 421
- C-S: COCOc1c[c]ccc1 + C[S] | 361
- C-S: COCOc1cccc([S])c1 + methyl radical, [CH3] | 282
- C-H: [CH2]OCOc1cccc(SC)c1 + hydrogen atom, [H] | 409
- C-H: CO[CH]Oc1cccc(SC)c1 + hydrogen atom, [H] | 408
- C-H: COCOc1[c]ccc(SC)c1 + hydrogen atom, [H] | 477
- C-H: COCOc1c[c]cc(SC)c1 + hydrogen atom, [H] | 470
- C-H: COCOc1cc[c]c(SC)c1 + hydrogen atom, [H] | 478
- C-H: [CH2]Sc1cccc(OCOC)c1 + hydrogen atom, [H] | 393
- C-H: COCOc1[c]c(SC)ccc1 + hydrogen atom, [H] | 470

**COC(=O)COC(=O)C(O)Br**

- C-O: methyl radical, [CH3] + [O]C(=O)COC(=O)C(O)Br | 380
- C-O: methoxy radical, C[O] + O=[C]COC(=O)C(O)Br | 423
- C-C: CO[C]=O + [CH2]OC(=O)C(O)Br | 382
- C-O: COC(=O)C[O] + O=[C]C(O)Br | 434
- C-C: COC(=O)CO[C]=O + O[CH]Br | 377
- C-O: COC(=O)COC(=O)[CH]Br + hydroxyl radical, [OH] | 384
- C-Br: COC(=O)COC(=O)[CH]O + bromine atom, [Br] | 232
- C-H: [CH2]OC(=O)COC(=O)C(O)Br + hydrogen atom, [H] | 419
- C-H: COC(=O)[CH]OC(=O)C(O)Br + hydrogen atom, [H] | 397
- C-H: COC(=O)COC(=O)[C](O)Br + hydrogen atom, [H] | 370
- O-H: COC(=O)COC(=O)C([O])Br + hydrogen atom, [H] | 467

**CC=CC(=O)CC#N**

- C-C: methyl radical, [CH3] + [CH]=CC(=O)CC#N | 431
- C-C: [CH]=CC + N#CC[C]=O | 416
- C-C: CC=C[C]=O + [CH2]C#N | 310
- C-C: [CH2]C(=O)C=CC + [C]#N | 470
- C-H: [CH2]C=CC(=O)CC#N + hydrogen atom, [H] | 353
- C-H: C[C]=CC(=O)CC#N + hydrogen atom, [H] | 448
- C-H: CC=[C]C(=O)CC#N + hydrogen atom, [H] | 457
- C-H: CC=CC(=O)[CH]C#N + hydrogen atom, [H] | 372

**COC(=O)c1ccccc1NC(C)=O**

- C-O: methyl radical, [CH3] + CC(=O)Nc1ccccc1C([O])=O | 374
- C-O: methoxy radical, C[O] + CC(=O)Nc1ccccc1[C]=O | 421
- C-C: CO[C]=O + CC(=O)Nc1[c]cccc1 | 465
- C-N: COC(=O)c1[c]cccc1 + CC([NH])=O | 476
- C-N: COC(=O)c1ccccc1[NH] + acetyl radical, C[C]=O | 365
- C-C: COC(=O)c1ccccc1N[C]=O + methyl radical, [CH3] | 371
- C-H: [CH2]OC(=O)c1ccccc1NC(C)=O + hydrogen atom, [H] | 416
- C-H: COC(=O)c1[c]cccc1NC(C)=O + hydrogen atom, [H] | 473
- C-H: COC(=O)c1c[c]ccc1NC(C)=O + hydrogen atom, [H] | 476
- C-H: COC(=O)c1cc[c]cc1NC(C)=O + hydrogen atom, [H] | 471
- C-H: COC(=O)c1ccc[c]c1NC(C)=O + hydrogen atom, [H] | 472
- N-H: COC(=O)c1ccccc1[N]C(C)=O + hydrogen atom, [H] | 432
- C-H: [CH2]C(=O)Nc1ccccc1C(=O)OC + hydrogen atom, [H] | 409

**C=CC(C#CC)OCC=CC(=C)C**

- C-C: vinyl radical, [CH]=C + C=C(C)C=CCO[CH]C#CC | 361
- C-C: C=C[CH]OCC=CC(=C)C + [C]#CC | 434
- C-C: [C]#CC(C=C)OCC=CC(=C)C + methyl radical, [CH3] | 524
- C-O: C=C[CH]C#CC + C=C(C)C=CC[O] | 264
- C-O: C=CC([O])C#CC + [CH2]C=CC(=C)C | 285
- C-C: [CH2]OC(C#CC)C=C + [CH]=CC(=C)C | 412
- C-C: [CH]=CCOC(C#CC)C=C + C=[C]C | 477
- C-C: C=[C]C=CCOC(C#CC)C=C + methyl radical, [CH3] | 388
- C-H: [CH]=CC(C#CC)OCC=CC(=C)C + hydrogen atom, [H] | 467
- C-H: C=[C]C(C#CC)OCC=CC(=C)C + hydrogen atom, [H] | 462
- C-H: C=C[C](C#CC)OCC=CC(=C)C + hydrogen atom, [H] | 305
- C-H: [CH2]C#CC(C=C)OCC=CC(=C)C + hydrogen atom, [H] | 380
- C-H: C=CC(C#CC)O[CH]C=CC(=C)C + hydrogen atom, [H] | 323
- C-H: C=CC(C#CC)OC[C]=CC(=C)C + hydrogen atom, [H] | 459
- C-H: C=CC(C#CC)OCC=[C]C(=C)C + hydrogen atom, [H] | 436
- C-H: [CH]=C(C)C=CCOC(C#CC)C=C + hydrogen atom, [H] | 472
- C-H: [CH2]C(=C)C=CCOC(C#CC)C=C + hydrogen atom, [H] | 381

**CP(C)CCC(F)Cl**

- C-P: methyl radical, [CH3] + C[P]CCC(F)Cl | 312
- C-P: C[P]C + [CH2]CC(F)Cl | 305
- C-C: [CH2]P(C)C + [CH2]C(F)Cl | 357
- C-C: [CH2]CP(C)C + F[CH]Cl | 380
- C-F: CP(C)CC[CH]Cl + fluorine atom, [F] | 469
- C-Cl: CP(C)CC[CH]F + chlorine atom, [Cl] | 360
- C-H: [CH2]P(C)CCC(F)Cl + hydrogen atom, [H] | 408
- C-H: CP(C)[CH]CC(F)Cl + hydrogen atom, [H] | 400
- C-H: CP(C)C[CH]C(F)Cl + hydrogen atom, [H] | 409
- C-H: CP(C)CC[C](F)Cl + hydrogen atom, [H] | 410